Bond dissociation enthalpy by substituent, calculated (isolated molecules, 298.15 K, ±0.02 eV)

substituent     molecule                      product                            bond dissociation enthalpy (eV)
mercapto        CC(CS)OC(=O)CCCO              CC([O])CS + O=[C]CCCO              4.382
difluoromethyl  CC(CC(F)F)OC(=O)CCCO          CC([O])CC(F)F + O=[C]CCCO          4.382
H               CC(C)OC(=O)CCCO               CC(C)[O] + O=[C]CCCO               4.436
methylthio      CSCC(C)OC(=O)CCCO             CSCC(C)[O] + O=[C]CCCO             4.449
4-cyanophenyl   CC(Cc1ccc(C#N)cc1)OC(=O)CCCO  CC([O])Cc1ccc(C#N)cc1 + O=[C]CCCO  4.451
phenoxy         CC(COc1ccccc1)OC(=O)CCCO      CC([O])COc1ccccc1 + O=[C]CCCO      4.459
benzyl          CC(CCc1ccccc1)OC(=O)CCCO      CC([O])CCc1ccccc1 + O=[C]CCCO      4.472